Reaction enthalpies from bond strengths, computed (gas phase, 298.15 K, bond dissociation enthalpies in kcal/mol, from a machine-learned potential, ±0.6 kcal/mol)

NC(=O)c1cccc(S)c1S + chlorine (ClCl) -> NC(=O)Cl + Sc1cccc(Cl)c1S: ΔH -22.8 kcal/mol
  broken: C-C in NC(=O)c1cccc(S)c1S 99.9, Cl-Cl in chlorine (ClCl) 57.8
  formed: C-Cl in NC(=O)Cl 84.4, C-Cl in Sc1cccc(Cl)c1S 96.1